## Proton affinities of CC(=O)Oc1ccnc(N)c1, computed (gas phase, 298.15 K, ±2 kJ/mol)

ion formed: atom, proton affinity (kJ/mol)
- CC(=O)Oc1cc[nH+]c(N)c1: N, 960
- CC(=O)Oc1ccnc([NH3+])c1: N, 878
- CC(=[OH+])Oc1ccnc(N)c1: O, 831